Calculated effects of one substituent (gas phase)

Length of the C-C bond:

{"substituent": "phenoxy", "molecule": "N=C(COc1ccccc1)OCCF", "length_of_the_c_c_bond_angstrom": 1.511}
{"substituent": "4-nitrophenyl", "molecule": "N=C(Cc1ccc([N+](=O)[O-])cc1)OCCF", "length_of_the_c_c_bond_angstrom": 1.512}
{"substituent": "4-methylphenyl", "molecule": "Cc1ccc(CC(=N)OCCF)cc1", "length_of_the_c_c_bond_angstrom": 1.510}
{"substituent": "4-cyanophenyl", "molecule": "N#Cc1ccc(CC(=N)OCCF)cc1", "length_of_the_c_c_bond_angstrom": 1.511}
{"substituent": "trifluoromethyl", "molecule": "N=C(CC(F)(F)F)OCCF", "length_of_the_c_c_bond_angstrom": 1.508}
{"substituent": "H", "molecule": "CC(=N)OCCF", "length_of_the_c_c_bond_angstrom": 1.496}
{"substituent": "tert-butyl", "molecule": "CC(C)(C)CC(=N)OCCF", "length_of_the_c_c_bond_angstrom": 1.501}
{"substituent": "nitro", "molecule": "N=C(C[N+](=O)[O-])OCCF", "length_of_the_c_c_bond_angstrom": 1.515}
{"substituent": "vinyl", "molecule": "C=CCC(=N)OCCF", "length_of_the_c_c_bond_angstrom": 1.509}

{"substituent": "acetyl", "molecule": "CC(=O)C=C=CCF", "length_of_the_c_c_bond_angstrom": 1.495}
{"substituent": "carbamoyl", "molecule": "NC(=O)C=C=CCF", "length_of_the_c_c_bond_angstrom": 1.496}
{"substituent": "4-methylphenyl", "molecule": "Cc1ccc(C=C=CCF)cc1", "length_of_the_c_c_bond_angstrom": 1.495}
{"substituent": "4-aminophenyl", "molecule": "Nc1ccc(C=C=CCF)cc1", "length_of_the_c_c_bond_angstrom": 1.495}
{"substituent": "benzyl", "molecule": "FCC=C=CCc1ccccc1", "length_of_the_c_c_bond_angstrom": 1.494}
{"substituent": "ethynyl", "molecule": "C#CC=C=CCF", "length_of_the_c_c_bond_angstrom": 1.495}
{"substituent": "vinyl", "molecule": "C=CC=C=CCF", "length_of_the_c_c_bond_angstrom": 1.495}
{"substituent": "H", "molecule": "C=C=CCF", "length_of_the_c_c_bond_angstrom": 1.493}
{"substituent": "ethyl", "molecule": "CCC=C=CCF", "length_of_the_c_c_bond_angstrom": 1.493}

Length of the C=O bond:

{"substituent": "phenoxy", "molecule": "N#CCC(=O)Oc1ccccc1", "length_of_the_c_o_bond_angstrom": 1.196}
{"substituent": "H", "molecule": "N#CCC=O", "length_of_the_c_o_bond_angstrom": 1.201}
{"substituent": "cyanomethyl", "molecule": "N#CCC(=O)CC#N", "length_of_the_c_o_bond_angstrom": 1.201}
{"substituent": "trifluoromethyl", "molecule": "N#CCC(=O)C(F)(F)F", "length_of_the_c_o_bond_angstrom": 1.195}
{"substituent": "acetoxy", "molecule": "CC(=O)OC(=O)CC#N", "length_of_the_c_o_bond_angstrom": 1.188}
{"substituent": "4-cyanophenyl", "molecule": "N#CCC(=O)c1ccc(C#N)cc1", "length_of_the_c_o_bond_angstrom": 1.209}
{"substituent": "methyl", "molecule": "CC(=O)CC#N", "length_of_the_c_o_bond_angstrom": 1.206}
{"substituent": "trimethylsilyl", "molecule": "C[Si](C)(C)C(=O)CC#N", "length_of_the_c_o_bond_angstrom": 1.215}
{"substituent": "benzyl", "molecule": "N#CCC(=O)Cc1ccccc1", "length_of_the_c_o_bond_angstrom": 1.206}
{"substituent": "2-oxopropyl", "molecule": "CC(=O)CC(=O)CC#N", "length_of_the_c_o_bond_angstrom": 1.204}